Vibrations (computed, isolated molecules, harmonic):

**C[P@@](C1CCOCC1)[C@@H](CS)C(=O)CC(=O)O, C11H19O4PS**

Harmonic vibrations (cm^-1): 37, 42, 45, 50, 61, 78, 112, 120, 124, 151, 188, 212, 218, 233, 242, 253, 269, 292, 345, 363, 378, 400, 421, 448, 476, 505, 551, 567, 621, 643, 696, 704, 721, 760, 775, 792, 830, 847, 856, 886, 903, 921, 930, 934, 957, 1002, 1030, 1032, 1057, 1070, 1112, 1122, 1126, 1156, 1171, 1183, 1203, 1235, 1247, 1252, 1271, 1289, 1294, 1298, 1324, 1327, 1339, 1374, 1380, 1382, 1387, 1406, 1423, 1458, 1465, 1474, 1477, 1480, 1489, 1502, 1511, 1757, 1799, 2710, 2978, 2981, 3010, 3029, 3031, 3039, 3059, 3076, 3081, 3085, 3097, 3106, 3108, 3126, 3130, 3156, 3160, 3764
Zero-point energy: 185.3 kcal/mol
Entropy at 298.15 K (vibrations below 60 cm^-1 counted as 60): 597.4 J/(mol K)
Rotational constants (GHz): 0.470, 0.270, 0.213

**C[P@@](C1CCOCC1)[C@H](CS)C(=O)CC(=O)O, C11H19O4PS**

Harmonic vibrations (cm^-1): 12, 44, 56, 57, 64, 86, 107, 124, 159, 164, 202, 204, 220, 240, 241, 246, 266, 288, 330, 360, 381, 404, 441, 474, 508, 527, 538, 562, 607, 669, 699, 724, 756, 774, 818, 825, 826, 854, 873, 884, 900, 904, 920, 932, 954, 987, 1006, 1034, 1060, 1083, 1114, 1122, 1150, 1170, 1181, 1189, 1202, 1228, 1241, 1266, 1277, 1292, 1301, 1321, 1331, 1338, 1347, 1365, 1373, 1386, 1388, 1425, 1446, 1454, 1470, 1476, 1482, 1486, 1488, 1502, 1512, 1708, 1835, 2701, 2981, 2984, 3014, 3030, 3033, 3036, 3055, 3063, 3073, 3084, 3093, 3107, 3110, 3123, 3125, 3126, 3165, 3500
Zero-point energy: 185.4 kcal/mol
Entropy at 298.15 K (vibrations below 60 cm^-1 counted as 60): 592.3 J/(mol K)
Rotational constants (GHz): 0.489, 0.251, 0.211

**CCOc1cscc1NC, C7H11NOS**

Harmonic vibrations (cm^-1): 67, 94, 111, 130, 180, 216, 244, 259, 320, 336, 337, 477, 520, 558, 590, 628, 646, 725, 754, 828, 835, 874, 905, 934, 1067, 1095, 1145, 1154, 1168, 1191, 1196, 1241, 1244, 1307, 1393, 1417, 1449, 1461, 1494, 1495, 1510, 1521, 1528, 1536, 1562, 1635, 2994, 3014, 3053, 3056, 3078, 3134, 3138, 3139, 3260, 3267, 3602
Zero-point energy: 108.8 kcal/mol
Entropy at 298.15 K (vibrations below 60 cm^-1 counted as 60): 427.7 J/(mol K)
Rotational constants (GHz): 1.466, 0.844, 0.542

**CC(=O)NC#CN(O)c1ccnnn1, C7H7N5O2**

Harmonic vibrations (cm^-1): 25, 33, 52, 74, 96, 129, 134, 189, 242, 311, 344, 360, 382, 400, 443, 452, 516, 537, 560, 564, 611, 620, 685, 758, 788, 830, 845, 964, 1004, 1025, 1031, 1062, 1069, 1074, 1088, 1175, 1286, 1300, 1374, 1392, 1411, 1450, 1474, 1474, 1485, 1578, 1598, 1618, 1797, 2314, 3060, 3132, 3183, 3209, 3229, 3543, 3586
Zero-point energy: 92.9 kcal/mol
Entropy at 298.15 K (vibrations below 60 cm^-1 counted as 60): 490.0 J/(mol K)
Rotational constants (GHz): 1.766, 0.281, 0.259